## Acidities (calculated, isolated molecules, 298.15 K, machine-learned potential, ±0.5 kcal/mol)

### O=C(C[SiH3])C(O)S

ion formed: atom | deprotonation enthalpy (kcal/mol)
O=C(C[SiH3])C(O)[S-]: S | 333.9
O=C([CH-][SiH3])C(O)S: C | 340.1
O=C(C[SiH3])[C-](O)S: C | 348.3

### O=CC(O)C(=O)CF

O=C[C-](O)C(=O)CF: C | 329.0
O=CC(O)C(=O)[CH-]F: C | 345.0
O=CC([O-])C(=O)CF: O | 350.0

### C=C(C)C(O)C(O)C=O

C=C(C)C([O-])C(O)C=O: O | 348.9
C=C(C)C(O)[C-](O)C=O: C | 351.4
C=C(C)C(O)C([O-])C=O: O | 352.4

### C=CC(O)C(O)C=O

C=CC([O-])C(O)C=O: O | 350.3
C=CC(O)C([O-])C=O: O | 350.3
C=CC(O)[C-](O)C=O: C | 352.5

### COC(O)C(O)C=O

COC([O-])C(O)C=O: O | 349.6
COC(O)C([O-])C=O: O | 350.1
COC(O)[C-](O)C=O: C | 352.3

### CP(C)C(O)C(O)C=O

CP(C)C([O-])C(O)C=O: O | 346.3
CP(C)C(O)C([O-])C=O: O | 347.6
CP(C)C(O)[C-](O)C=O: C | 350.2